**Enthalpies of homolysis, calculated (gas phase, 298.15 K, some bonds left out, ±2 kJ/mol)**

C#CC=CC(OC=C)SC

bond	radicals formed	enthalpy of homolysis (kJ/mol)
C-C	[C]#C + [CH]=CC(OC=C)SC	582
C-C	[CH]=CC#C + C=CO[CH]SC	409
C-O	C#CC=C[CH]SC + C=C[O]	183
C-O	C#CC=CC([O])SC + [CH]=C (vinyl radical)	402
C-S	C#CC=C[CH]OC=C + C[S]	222
C-S	C#CC=CC([S])OC=C + [CH3] (methyl radical)	311
C-H	[C]#CC=CC(OC=C)SC + [H] (hydrogen atom)	546
C-H	C#C[C]=CC(OC=C)SC + [H] (hydrogen atom)	430
C-H	C#CC=[C]C(OC=C)SC + [H] (hydrogen atom)	472
C-H	C#CC=C[C](OC=C)SC + [H] (hydrogen atom)	325
C-H	C#CC=CC(O[C]=C)SC + [H] (hydrogen atom)	457
C-H	[CH]=COC(C=CC#C)SC + [H] (hydrogen atom)	470
C-H	C#CC=CC(OC=C)S[CH2] + [H] (hydrogen atom)	399

C#CC=CC(OC=C)c1ccncc1

bond	radicals formed	enthalpy of homolysis (kJ/mol)
C-C	[C]#C + [CH]=CC(OC=C)c1ccncc1	584
C-C	[CH]=CC#C + C=CO[CH]c1ccncc1	375
C-O	C#CC=C[CH]c1ccncc1 + C=C[O]	174
C-O	C#CC=CC([O])c1ccncc1 + [CH]=C (vinyl radical)	429
C-C	C#CC=C[CH]OC=C + [c]1ccncc1	344
C-H	[C]#CC=CC(OC=C)c1ccncc1 + [H] (hydrogen atom)	547
C-H	C#C[C]=CC(OC=C)c1ccncc1 + [H] (hydrogen atom)	429
C-H	C#CC=[C]C(OC=C)c1ccncc1 + [H] (hydrogen atom)	471
C-H	C#CC=C[C](OC=C)c1ccncc1 + [H] (hydrogen atom)	314
C-H	C#CC=CC(O[C]=C)c1ccncc1 + [H] (hydrogen atom)	464
C-H	[CH]=COC(C=CC#C)c1ccncc1 + [H] (hydrogen atom)	476
C-H	C#CC=CC(OC=C)c1[c]cncc1 + [H] (hydrogen atom)	476
C-H	C#CC=CC(OC=C)c1c[c]ncc1 + [H] (hydrogen atom)	450

C#CC=CCOC=C

bond	radicals formed	enthalpy of homolysis (kJ/mol)
C-C	[C]#C + [CH]=CCOC=C	581
C-C	[CH]=CC#C + [CH2]OC=C	424
C-O	C#CC=C[CH2] + C=C[O]	194
C-O	C#CC=CC[O] + [CH]=C (vinyl radical)	423
C-H	[C]#CC=CCOC=C + [H] (hydrogen atom)	546
C-H	C#C[C]=CCOC=C + [H] (hydrogen atom)	428
C-H	C#CC=[C]COC=C + [H] (hydrogen atom)	467
C-H	C#CC=C[CH]OC=C + [H] (hydrogen atom)	330
C-H	C#CC=CCO[C]=C + [H] (hydrogen atom)	462
C-H	[CH]=COCC=CC#C + [H] (hydrogen atom)	472

C#CCC(C=CN)OC=C

bond	radicals formed	enthalpy of homolysis (kJ/mol)
C-C	[C]#C + [CH2]C(C=CN)OC=C	528
C-C	C#C[CH2] + C=CO[CH]C=CN	257
C-C	C#CC[CH]OC=C + [CH]=CN	423
C-N	[CH]=CC(CC#C)OC=C + [NH2] (amino radical)	435
C-O	C#CC[CH]C=CN + C=C[O]	218
C-O	C#CCC([O])C=CN + [CH]=C (vinyl radical)	418
C-H	[C]#CCC(C=CN)OC=C + [H] (hydrogen atom)	557
C-H	C#C[CH]C(C=CN)OC=C + [H] (hydrogen atom)	378
C-H	C#CC[C](C=CN)OC=C + [H] (hydrogen atom)	346
C-H	C#CCC([C]=CN)OC=C + [H] (hydrogen atom)	471
C-H	C#CCC(C=[C]N)OC=C + [H] (hydrogen atom)	453
N-H	C#CCC(C=C[NH])OC=C + [H] (hydrogen atom)	369
C-H	C#CCC(C=CN)O[C]=C + [H] (hydrogen atom)	456
C-H	[CH]=COC(C=CN)CC#C + [H] (hydrogen atom)	471

C#CCC(C=CNC(C)=O)OC=C

bond	radicals formed	enthalpy of homolysis (kJ/mol)
C-C	[C]#C + [CH2]C(C=CNC(C)=O)OC=C	529
C-C	C#C[CH2] + C=CO[CH]C=CNC(C)=O	253
C-C	C#CC[CH]OC=C + [CH]=CNC(C)=O	424
C-N	[CH]=CC(CC#C)OC=C + CC([NH])=O	469
C-N	C#CCC(C=C[NH])OC=C + C[C]=O (acetyl radical)	347
C-C	C#CCC(C=CN[C]=O)OC=C + [CH3] (methyl radical)	374
C-O	C#CC[CH]C=CNC(C)=O + C=C[O]	217
C-O	C#CCC([O])C=CNC(C)=O + [CH]=C (vinyl radical)	418
C-H	[C]#CCC(C=CNC(C)=O)OC=C + [H] (hydrogen atom)	559
C-H	C#C[CH]C(C=CNC(C)=O)OC=C + [H] (hydrogen atom)	379
C-H	C#CC[C](C=CNC(C)=O)OC=C + [H] (hydrogen atom)	356
C-H	C#CCC([C]=CNC(C)=O)OC=C + [H] (hydrogen atom)	471
C-H	C#CCC(C=[C]NC(C)=O)OC=C + [H] (hydrogen atom)	464
N-H	C#CCC(C=C[N]C(C)=O)OC=C + [H] (hydrogen atom)	400
C-H	C#CCC(C=CNC([CH2])=O)OC=C + [H] (hydrogen atom)	410
C-H	C#CCC(C=CNC(C)=O)O[C]=C + [H] (hydrogen atom)	461
C-H	[CH]=COC(C=CNC(C)=O)CC#C + [H] (hydrogen atom)	472

C#CCC(C=COc1ccccc1)OC=C

bond	radicals formed	enthalpy of homolysis (kJ/mol)
C-C	C#C[CH2] + C=CO[CH]C=COc1ccccc1	268
C-C	C#CC[CH]OC=C + [CH]=COc1ccccc1	432
C-O	[CH]=CC(CC#C)OC=C + [O]c1ccccc1 (phenoxy radical)	342
C-O	C#CCC(C=C[O])OC=C + [c]1ccccc1 (phenyl radical)	330
C-O	C#CC[CH]C=COc1ccccc1 + C=C[O]	226
C-O	C#CCC([O])C=COc1ccccc1 + [CH]=C (vinyl radical)	429
C-H	[C]#CCC(C=COc1ccccc1)OC=C + [H] (hydrogen atom)	558
C-H	C#C[CH]C(C=COc1ccccc1)OC=C + [H] (hydrogen atom)	381
C-H	C#CC[C](C=COc1ccccc1)OC=C + [H] (hydrogen atom)	361
C-H	C#CCC([C]=COc1ccccc1)OC=C + [H] (hydrogen atom)	476
C-H	C#CCC(C=[C]Oc1ccccc1)OC=C + [H] (hydrogen atom)	455
C-H	C#CCC(C=COc1[c]cccc1)OC=C + [H] (hydrogen atom)	476
C-H	C#CCC(C=COc1c[c]ccc1)OC=C + [H] (hydrogen atom)	472
C-H	C#CCC(C=COc1cc[c]cc1)OC=C + [H] (hydrogen atom)	475
C-H	C#CCC(C=COc1ccccc1)O[C]=C + [H] (hydrogen atom)	463
C-H	[CH]=COC(C=COc1ccccc1)CC#C + [H] (hydrogen atom)	474

C#CCC=CC(OC=C)Oc1ccccc1

bond	radicals formed	enthalpy of homolysis (kJ/mol)
C-C	[C]#C + [CH2]C=CC(OC=C)Oc1ccccc1	466
C-C	C#C[CH2] + [CH]=CC(OC=C)Oc1ccccc1	380
C-C	[CH]=CCC#C + C=CO[CH]Oc1ccccc1	424
C-O	C#CCC=C[CH]Oc1ccccc1 + C=C[O]	225
C-O	C#CCC=CC([O])Oc1ccccc1 + [CH]=C (vinyl radical)	421
C-O	C#CCC=C[CH]OC=C + [O]c1ccccc1 (phenoxy radical)	231
C-O	C#CCC=CC([O])OC=C + [c]1ccccc1 (phenyl radical)	426
C-H	[C]#CCC=CC(OC=C)Oc1ccccc1 + [H] (hydrogen atom)	558
C-H	C#C[CH]C=CC(OC=C)Oc1ccccc1 + [H] (hydrogen atom)	331
C-H	C#CC[C]=CC(OC=C)Oc1ccccc1 + [H] (hydrogen atom)	463
C-H	C#CCC=[C]C(OC=C)Oc1ccccc1 + [H] (hydrogen atom)	470
C-H	C#CCC=C[C](OC=C)Oc1ccccc1 + [H] (hydrogen atom)	357
C-H	C#CCC=CC(O[C]=C)Oc1ccccc1 + [H] (hydrogen atom)	460
C-H	[CH]=COC(C=CCC#C)Oc1ccccc1 + [H] (hydrogen atom)	478
C-H	C#CCC=CC(OC=C)Oc1[c]cccc1 + [H] (hydrogen atom)	473
C-H	C#CCC=CC(OC=C)Oc1c[c]ccc1 + [H] (hydrogen atom)	471
C-H	C#CCC=CC(OC=C)Oc1cc[c]cc1 + [H] (hydrogen atom)	475

C#CCC=CC(OC=C)c1ccc(N)cc1

bond	radicals formed	enthalpy of homolysis (kJ/mol)
C-C	[C]#C + [CH2]C=CC(OC=C)c1ccc(N)cc1	461
C-C	C#C[CH2] + [CH]=CC(OC=C)c1ccc(N)cc1	378
C-C	[CH]=CCC#C + C=CO[CH]c1ccc(N)cc1	368
C-O	C#CCC=C[CH]c1ccc(N)cc1 + C=C[O]	196
C-O	C#CCC=CC([O])c1ccc(N)cc1 + [CH]=C (vinyl radical)	419
C-C	C#CCC=C[CH]OC=C + Nc1cc[c]cc1	365
C-N	C#CCC=CC(OC=C)c1cc[c]cc1 + [NH2] (amino radical)	436
C-H	[C]#CCC=CC(OC=C)c1ccc(N)cc1 + [H] (hydrogen atom)	558
C-H	C#C[CH]C=CC(OC=C)c1ccc(N)cc1 + [H] (hydrogen atom)	329
C-H	C#CC[C]=CC(OC=C)c1ccc(N)cc1 + [H] (hydrogen atom)	460
C-H	C#CCC=[C]C(OC=C)c1ccc(N)cc1 + [H] (hydrogen atom)	461
C-H	C#CCC=C[C](OC=C)c1ccc(N)cc1 + [H] (hydrogen atom)	321
C-H	C#CCC=CC(O[C]=C)c1ccc(N)cc1 + [H] (hydrogen atom)	453
C-H	[CH]=COC(C=CCC#C)c1ccc(N)cc1 + [H] (hydrogen atom)	471
C-H	C#CCC=CC(OC=C)c1[c]cc(N)cc1 + [H] (hydrogen atom)	471
C-H	C#CCC=CC(OC=C)c1c[c]c(N)cc1 + [H] (hydrogen atom)	473
N-H	C#CCC=CC(OC=C)c1ccc([NH])cc1 + [H] (hydrogen atom)	378